**Proton affinities (calculated, isolated molecules, 298.15 K, ±0.5 kcal/mol)**

CC(C)(CC(F)(F)F)c1[nH]ncc1S

{"ion_formed": "CC(C)(CC(F)(F)F)c1[nH][nH+]cc1S", "atom": "N", "proton_affinity_kcal_per_mol": 216.4}
{"ion_formed": "CC(C)(CC(F)(F)F)c1[nH]ncc1[SH2+]", "atom": "S", "proton_affinity_kcal_per_mol": 189.4}

CS(=O)(=O)C1=CC(=O)OC1=O

{"ion_formed": "CS(=O)(=O)C1=CC(=O)OC1=[OH+]", "atom": "O", "proton_affinity_kcal_per_mol": 182.9}
{"ion_formed": "CS(=O)(=[OH+])C1=CC(=O)OC1=O", "atom": "O", "proton_affinity_kcal_per_mol": 181.3}
{"ion_formed": "CS(=O)(=O)C1=CC(=[OH+])OC1=O", "atom": "O", "proton_affinity_kcal_per_mol": 175.4}

C#Cc1cc(Cc2ccccc2)[nH]n1

{"ion_formed": "C#Cc1cc(Cc2ccccc2)[nH][nH+]1", "atom": "N", "proton_affinity_kcal_per_mol": 222.1}

CP(C)C(O)C(=O)CO

{"ion_formed": "C[PH+](C)C(O)C(=O)CO", "atom": "P", "proton_affinity_kcal_per_mol": 223.6}
{"ion_formed": "CP(C)C(O)C(=[OH+])CO", "atom": "O", "proton_affinity_kcal_per_mol": 202.7}
{"ion_formed": "CP(C)C([OH2+])C(=O)CO", "atom": "O", "proton_affinity_kcal_per_mol": 195.2}
{"ion_formed": "CP(C)C(O)C(=O)C[OH2+]", "atom": "O", "proton_affinity_kcal_per_mol": 192.2}

CN(C)c1nccc(-c2cccs2)n1

{"ion_formed": "CN(C)c1nc(-c2cccs2)cc[nH+]1", "atom": "N", "proton_affinity_kcal_per_mol": 232.7}
{"ion_formed": "CN(C)c1nccc(-c2cccs2)[nH+]1", "atom": "N", "proton_affinity_kcal_per_mol": 229.3}
{"ion_formed": "C[NH+](C)c1nccc(-c2cccs2)n1", "atom": "N", "proton_affinity_kcal_per_mol": 222.9}

COC(CN)=NCc1ccc(C)cc1

{"ion_formed": "COC(CN)=[NH+]Cc1ccc(C)cc1", "atom": "N", "proton_affinity_kcal_per_mol": 238.9}
{"ion_formed": "COC(C[NH3+])=NCc1ccc(C)cc1", "atom": "N", "proton_affinity_kcal_per_mol": 225.8}

FC(F)(F)OCCC(Br)Br

{"ion_formed": "FC(F)(F)[OH+]CCC(Br)Br", "atom": "O", "proton_affinity_kcal_per_mol": 172.8}

COCNCC1CC1

{"ion_formed": "COC[NH2+]CC1CC1", "atom": "N", "proton_affinity_kcal_per_mol": 224.6}

CCCC=CC(=O)O

{"ion_formed": "CCCC=CC(O)=[OH+]", "atom": "O", "proton_affinity_kcal_per_mol": 199.4}

CC(=O)c1cccc(C(=O)NCO)c1

{"ion_formed": "CC(=O)c1cccc(C(=[OH+])NCO)c1", "atom": "O", "proton_affinity_kcal_per_mol": 213.1}
{"ion_formed": "CC(=[OH+])c1cccc(C(=O)NCO)c1", "atom": "O", "proton_affinity_kcal_per_mol": 202.5}

CC(=O)OC1CCCC1C=O

{"ion_formed": "CC(=[OH+])OC1CCCC1C=O", "atom": "O", "proton_affinity_kcal_per_mol": 211.1}